Enthalpies of isomers, computed (gas phase, 298.15 K, machine-learned potential, ±1 kJ/mol):

C10H15Cl

isomer: ΔH relative to the lowest isomer listed (kJ/mol)
ClC/C(=C\C1CCC1)C1CC1: 0.6
ClC/C(=C/C1CCC1)C1CC1: 0.0

C15H23P

CC(C)C[P@](C)[C@H]1CCCc2ccccc21: 0.4
CC(C)C[P@](C)[C@@H]1CCCc2ccccc21: 0.0

C8H14N4OS2

O[C@H](CS[C@@H]1CCSC1)Cn1ncnn1: 1.1
O[C@H](CS[C@H]1CCSC1)Cn1ncnn1: 0.0